A distorted molecule, calculated positions (bohr) and forces (hartree/bohr, ±0.00018). Atoms in the order of the SMILES, hydrogens last

Cc1ccc([C@H]2CC[C@@H](CF)CC2)cc1

Energy above the relaxed shape: 0.0175 hartree

atom x y z Fx Fy Fz
C1 2.798 7.766 5.619 0.0039 -0.0096 -0.0037
C2 1.778 5.765 3.862 -0.0256 0.0134 -0.0129
C3 -0.410 6.181 2.356 0.0108 0.0329 0.0197
C4 -1.356 4.403 0.756 0.0258 -0.0485 0.0050
C5 -0.225 1.950 0.629 0.0139 0.0131 0.0227
C6 -1.270 -0.072 -1.026 -0.0069 0.0160 -0.0262
C7 0.638 -0.842 -3.070 -0.0134 -0.0496 0.0147
C8 -0.513 -2.875 -4.850 0.0217 -0.0009 -0.0052
C9 -1.495 -5.203 -3.454 -0.0005 0.0157 0.0259
C10 0.607 -6.750 -2.317 0.0039 -0.0183 0.0158
F11 2.178 -7.704 -4.171 0.0054 0.0004 -0.0096
C12 -3.336 -4.366 -1.314 0.0063 -0.0065 -0.0073
C13 -2.179 -2.341 0.421 -0.0090 -0.0215 0.0170
C14 1.923 1.450 2.172 -0.0428 0.0496 -0.0207
C15 2.830 3.428 3.659 0.0411 -0.0313 0.0193
H16 4.855 7.647 5.871 -0.0063 -0.0019 -0.0032
H17 2.347 9.606 4.881 -0.0012 0.0089 -0.0008
H18 1.950 7.578 7.475 -0.0020 0.0009 0.0034
H19 -1.333 8.039 2.481 0.0042 -0.0087 -0.0015
H20 -2.954 4.672 -0.387 -0.0202 0.0100 -0.0121
H21 -2.886 0.781 -2.124 0.0085 -0.0090 0.0124
H22 1.218 0.714 -4.115 0.0101 0.0305 -0.0194
H23 2.331 -1.676 -2.206 -0.0019 0.0043 0.0014
H24 0.972 -3.526 -6.209 -0.0129 0.0080 0.0078
H25 -2.050 -2.029 -5.921 -0.0019 0.0003 -0.0026
H26 -2.502 -6.399 -4.738 -0.0062 -0.0080 -0.0095
H27 -0.057 -8.430 -1.261 -0.0061 0.0089 -0.0063
H28 1.820 -5.762 -0.973 -0.0021 0.0073 -0.0038
H29 -5.012 -3.563 -2.263 0.0031 -0.0049 0.0071
H30 -3.881 -6.048 -0.179 -0.0011 0.0113 -0.0075
H31 -0.610 -3.199 1.559 -0.0105 0.0088 -0.0096
H32 -3.664 -1.829 1.803 0.0090 0.0022 -0.0047
H33 2.842 -0.281 2.040 0.0155 -0.0271 0.0020
H34 4.564 3.040 4.780 -0.0126 0.0032 -0.0074